Reaction energies (computed, isolated molecules, 298.15 K, from a machine-learned potential, ±2 kJ/mol):

| reaction | type | heat of reaction (kJ/mol) | Gibbs energy of reaction (kJ/mol) |
| --- | --- | --- | --- |
| O=CC(O)C=CO + hydrogen peroxide, OO -> O=C(O)C(O)C=CO + water, O | oxidation of the C(=O)-H group with hydrogen peroxide | -365 | -359 |
| O=CC(O)C=CO -> O=CC(=O)C=CO + hydrogen, [H][H] | loss of hydrogen from the alcohol | 46 | 10 |